Computed isomers (isolated molecules, 298.15 K)

C5H10OS (±0.17 kcal/mol):

| isomer | relative enthalpy (kcal/mol) |
| --- | --- |
| CO/C(C)=C/SC | 0.0 |
| CO/C(C)=C\SC | 3.7 |

C8H17NOSi (±0.5 kcal/mol):

| isomer | relative enthalpy (kcal/mol) |
| --- | --- |
| C[Si](C)(C)[C@@H]1CC[C@@H](N)C1=O | 0.0 |
| CC[C@@H]1NC(=O)[C@H]1[Si](C)(C)C | 2.8 |
| C[Si](C)(C)C(=O)[C@@H]1CCCN1 | 16.8 |
| C=CCN(C=O)C[Si](C)(C)C | 17.6 |
| C=CCC(=N)OC[Si](C)(C)C | 26.2 |
| C[Si](C)(C)C[C@@H](N=O)C1CC1 | 72.9 |

C12H17FN4O4Si (±0.3 kcal/mol):

| isomer | relative enthalpy (kcal/mol) |
| --- | --- |
| COC[Si@@](C)(CC(=O)O[C@H]1CCCO1)c1nnc(F)n1C#N | 0.0 |
| COC[Si@@](C)(CC(=O)O[C@@H]1CCCO1)c1nnc(F)n1C#N | 0.5 |

C11H14N2O4S2 (±0.3 kcal/mol):

| isomer | relative enthalpy (kcal/mol) |
| --- | --- |
| O=C(O)c1ccc(NO)cc1[C@@H](O)N1C[C@@H](S)CS1 | 0.0 |
| O=C(O)c1ccc(NO)cc1[C@@H](O)N1C[C@H](S)CS1 | 0.1 |